Calculated bond strengths (gas phase, 298.15 K, ±1.9 kJ/mol)

CCCC#CCS

{"bond": "C-S", "radicals_formed": "[CH2]C#CCCC + sulfanyl radical ([SH])", "bond_dissociation_enthalpy_kj_per_mol": 258}
{"bond": "C-C", "radicals_formed": "ethyl radical ([CH2]C) + [CH2]C#CCS", "bond_dissociation_enthalpy_kj_per_mol": 325}
{"bond": "C-H", "radicals_formed": "CCCC#C[CH]S + hydrogen atom ([H])", "bond_dissociation_enthalpy_kj_per_mol": 351}
{"bond": "S-H", "radicals_formed": "CCCC#CC[S] + hydrogen atom ([H])", "bond_dissociation_enthalpy_kj_per_mol": 366}
{"bond": "C-H", "radicals_formed": "CC[CH]C#CCS + hydrogen atom ([H])", "bond_dissociation_enthalpy_kj_per_mol": 370}
{"bond": "C-C", "radicals_formed": "methyl radical ([CH3]) + [CH2]CC#CCS", "bond_dissociation_enthalpy_kj_per_mol": 380}
{"bond": "C-H", "radicals_formed": "C[CH]CC#CCS + hydrogen atom ([H])", "bond_dissociation_enthalpy_kj_per_mol": 417}
{"bond": "C-H", "radicals_formed": "[CH2]CCC#CCS + hydrogen atom ([H])", "bond_dissociation_enthalpy_kj_per_mol": 426}
{"bond": "C-C", "radicals_formed": "[C]#CCCC + [CH2]S", "bond_dissociation_enthalpy_kj_per_mol": 487}
{"bond": "C-C", "radicals_formed": "[CH2]CC + [C]#CCS", "bond_dissociation_enthalpy_kj_per_mol": 524}

NNc1cccnc1

{"bond": "N-N", "radicals_formed": "amino radical ([NH2]) + [NH]c1cccnc1", "bond_dissociation_enthalpy_kj_per_mol": 226}
{"bond": "N-H", "radicals_formed": "N[N]c1cccnc1 + hydrogen atom ([H])", "bond_dissociation_enthalpy_kj_per_mol": 316}
{"bond": "N-H", "radicals_formed": "[NH]Nc1cccnc1 + hydrogen atom ([H])", "bond_dissociation_enthalpy_kj_per_mol": 334}
{"bond": "C-N", "radicals_formed": "[NH]N + [c]1cccnc1", "bond_dissociation_enthalpy_kj_per_mol": 351}
{"bond": "C-H", "radicals_formed": "NNc1[c]nccc1 + hydrogen atom ([H])", "bond_dissociation_enthalpy_kj_per_mol": 443}
{"bond": "C-H", "radicals_formed": "NNc1cc[c]nc1 + hydrogen atom ([H])", "bond_dissociation_enthalpy_kj_per_mol": 453}
{"bond": "C-H", "radicals_formed": "NNc1[c]ccnc1 + hydrogen atom ([H])", "bond_dissociation_enthalpy_kj_per_mol": 470}
{"bond": "C-H", "radicals_formed": "NNc1c[c]cnc1 + hydrogen atom ([H])", "bond_dissociation_enthalpy_kj_per_mol": 472}

formyloxirane (O=CC1CO1)

{"bond": "C-C", "radicals_formed": "formyl radical ([CH]=O) + [CH]1CO1", "bond_dissociation_enthalpy_kj_per_mol": 370}
{"bond": "C-H", "radicals_formed": "O=[C]C1CO1 + hydrogen atom ([H])", "bond_dissociation_enthalpy_kj_per_mol": 382}
{"bond": "C-H", "radicals_formed": "O=C[C]1CO1 + hydrogen atom ([H])", "bond_dissociation_enthalpy_kj_per_mol": 407}
{"bond": "C-H", "radicals_formed": "O=CC1[CH]O1 + hydrogen atom ([H])", "bond_dissociation_enthalpy_kj_per_mol": 435}

NCCc1nnsn1

{"bond": "C-C", "radicals_formed": "[CH2]N + [CH2]c1nnsn1", "bond_dissociation_enthalpy_kj_per_mol": 308}
{"bond": "C-N", "radicals_formed": "amino radical ([NH2]) + [CH2]Cc1nnsn1", "bond_dissociation_enthalpy_kj_per_mol": 363}
{"bond": "C-H", "radicals_formed": "NC[CH]c1nnsn1 + hydrogen atom ([H])", "bond_dissociation_enthalpy_kj_per_mol": 377}
{"bond": "C-H", "radicals_formed": "N[CH]Cc1nnsn1 + hydrogen atom ([H])", "bond_dissociation_enthalpy_kj_per_mol": 381}
{"bond": "N-H", "radicals_formed": "[NH]CCc1nnsn1 + hydrogen atom ([H])", "bond_dissociation_enthalpy_kj_per_mol": 420}
{"bond": "C-C", "radicals_formed": "[CH2]CN + [c]1nnsn1", "bond_dissociation_enthalpy_kj_per_mol": 463}

CC(N)(O)CC(=O)O

{"bond": "C-C", "radicals_formed": "C[C](N)O + [CH2]C(=O)O", "bond_dissociation_enthalpy_kj_per_mol": 356}
{"bond": "C-C", "radicals_formed": "methyl radical ([CH3]) + N[C](O)CC(=O)O", "bond_dissociation_enthalpy_kj_per_mol": 362}
{"bond": "C-N", "radicals_formed": "C[C](O)CC(=O)O + amino radical ([NH2])", "bond_dissociation_enthalpy_kj_per_mol": 370}
{"bond": "C-O", "radicals_formed": "C[C](N)CC(=O)O + hydroxyl radical ([OH])", "bond_dissociation_enthalpy_kj_per_mol": 402}
{"bond": "C-C", "radicals_formed": "[CH2]C(C)(N)O + O=[C]O", "bond_dissociation_enthalpy_kj_per_mol": 403}
{"bond": "C-H", "radicals_formed": "CC(N)(O)[CH]C(=O)O + hydrogen atom ([H])", "bond_dissociation_enthalpy_kj_per_mol": 406}
{"bond": "N-H", "radicals_formed": "CC([NH])(O)CC(=O)O + hydrogen atom ([H])", "bond_dissociation_enthalpy_kj_per_mol": 434}
{"bond": "C-H", "radicals_formed": "[CH2]C(N)(O)CC(=O)O + hydrogen atom ([H])", "bond_dissociation_enthalpy_kj_per_mol": 434}
{"bond": "O-H", "radicals_formed": "CC(N)([O])CC(=O)O + hydrogen atom ([H])", "bond_dissociation_enthalpy_kj_per_mol": 458}
{"bond": "C-O", "radicals_formed": "CC(N)(O)C[C]=O + hydroxyl radical ([OH])", "bond_dissociation_enthalpy_kj_per_mol": 463}
{"bond": "O-H", "radicals_formed": "CC(N)(O)CC([O])=O + hydrogen atom ([H])", "bond_dissociation_enthalpy_kj_per_mol": 467}

O=C=C(Cl)CBr

{"bond": "C-Br", "radicals_formed": "[CH2]C(Cl)=C=O + bromine atom ([Br])", "bond_dissociation_enthalpy_kj_per_mol": 244}
{"bond": "C-Cl", "radicals_formed": "O=C=[C]CBr + chlorine atom ([Cl])", "bond_dissociation_enthalpy_kj_per_mol": 328}
{"bond": "C-C", "radicals_formed": "O=C=[C]Cl + [CH2]Br", "bond_dissociation_enthalpy_kj_per_mol": 375}
{"bond": "C-H", "radicals_formed": "O=C=C(Cl)[CH]Br + hydrogen atom ([H])", "bond_dissociation_enthalpy_kj_per_mol": 382}

CC1(NO)CNCC1F

{"bond": "N-O", "radicals_formed": "CC1([NH])CNCC1F + hydroxyl radical ([OH])", "bond_dissociation_enthalpy_kj_per_mol": 267}
{"bond": "C-N", "radicals_formed": "C[C]1CNCC1F + [NH]O", "bond_dissociation_enthalpy_kj_per_mol": 286}
{"bond": "O-H", "radicals_formed": "CC1(N[O])CNCC1F + hydrogen atom ([H])", "bond_dissociation_enthalpy_kj_per_mol": 313}
{"bond": "N-H", "radicals_formed": "CC1([N]O)CNCC1F + hydrogen atom ([H])", "bond_dissociation_enthalpy_kj_per_mol": 345}
{"bond": "C-C", "radicals_formed": "methyl radical ([CH3]) + ON[C]1CNCC1F", "bond_dissociation_enthalpy_kj_per_mol": 354}
{"bond": "C-H", "radicals_formed": "CC1(NO)CN[CH]C1F + hydrogen atom ([H])", "bond_dissociation_enthalpy_kj_per_mol": 371}
{"bond": "C-H", "radicals_formed": "CC1(NO)[CH]NCC1F + hydrogen atom ([H])", "bond_dissociation_enthalpy_kj_per_mol": 383}
{"bond": "N-H", "radicals_formed": "CC1(NO)C[N]CC1F + hydrogen atom ([H])", "bond_dissociation_enthalpy_kj_per_mol": 388}
{"bond": "C-H", "radicals_formed": "CC1(NO)CNC[C]1F + hydrogen atom ([H])", "bond_dissociation_enthalpy_kj_per_mol": 422}
{"bond": "C-H", "radicals_formed": "[CH2]C1(NO)CNCC1F + hydrogen atom ([H])", "bond_dissociation_enthalpy_kj_per_mol": 429}
{"bond": "C-F", "radicals_formed": "CC1(NO)[CH]CNC1 + fluorine atom ([F])", "bond_dissociation_enthalpy_kj_per_mol": 471}

CC(=O)N=CP(C)C

{"bond": "C-C", "radicals_formed": "methyl radical ([CH3]) + CP(C)C=N[C]=O", "bond_dissociation_enthalpy_kj_per_mol": 294}
{"bond": "C-P", "radicals_formed": "C[P]C=NC(C)=O + methyl radical ([CH3])", "bond_dissociation_enthalpy_kj_per_mol": 301}
{"bond": "C-N", "radicals_formed": "acetyl radical (C[C]=O) + CP(C)C=[N]", "bond_dissociation_enthalpy_kj_per_mol": 304}
{"bond": "C-P", "radicals_formed": "[CH]=NC(C)=O + C[P]C", "bond_dissociation_enthalpy_kj_per_mol": 307}
{"bond": "C-H", "radicals_formed": "CC(=O)N=[C]P(C)C + hydrogen atom ([H])", "bond_dissociation_enthalpy_kj_per_mol": 387}
{"bond": "C-H", "radicals_formed": "[CH2]C(=O)N=CP(C)C + hydrogen atom ([H])", "bond_dissociation_enthalpy_kj_per_mol": 405}
{"bond": "C-H", "radicals_formed": "[CH2]P(C)C=NC(C)=O + hydrogen atom ([H])", "bond_dissociation_enthalpy_kj_per_mol": 409}